Geometry and vibrations, calculated (isolated molecules, Å, at the energy minimum)

**CN(C=O)CCl, C3H6ClNO**

Frequencies (harmonic, cm-1): 75, 106, 150, 295, 321, 394, 408, 681, 694, 886, 960, 1025, 1097, 1160, 1208, 1312, 1329, 1434, 1441, 1451, 1500, 1505, 1528, 1771, 2992, 3046, 3106, 3116, 3174, 3178
Zero-point energy: 59.1 kcal/mol
Entropy at 298.15 K (vibrations below 60 cm^-1 counted as 60): 349.4 J/(mol K)
Rotational constants (GHz): 5.674, 1.616, 1.456

12
CN(C=O)CCl C3H6ClNO
C -0.005 1.116 0.815
N -0.041 -0.180 0.165
C -1.170 -0.952 0.244
O -2.130 -0.704 0.934
C 0.933 -0.473 -0.812
Cl 0.693 0.459 -2.353
H -0.150 1.913 0.086
H -0.804 1.146 1.548
H 0.956 1.252 1.309
H -1.099 -1.855 -0.380
H 0.892 -1.520 -1.088
H 1.925 -0.203 -0.469

**CC(C)c1ccc(Cl)cc1, C9H11Cl**

Frequencies (harmonic, cm-1): 38, 82, 174, 201, 237, 260, 270, 327, 387, 402, 415, 503, 542, 632, 646, 735, 781, 841, 844, 914, 932, 962, 974, 982, 1034, 1073, 1119, 1125, 1141, 1178, 1198, 1245, 1301, 1322, 1351, 1376, 1403, 1421, 1444, 1492, 1498, 1510, 1513, 1534, 1621, 1647, 3033, 3034, 3037, 3106, 3112, 3117, 3119, 3176, 3179, 3210, 3211
Zero-point energy: 110.0 kcal/mol
Entropy at 298.15 K (vibrations below 60 cm^-1 counted as 60): 407.5 J/(mol K)
Rotational constants (GHz): 3.323, 0.531, 0.507

21
CC(C)c1ccc(Cl)cc1 C9H11Cl
C 1.449 1.711 -0.771
C 1.112 0.225 -0.877
C 0.629 -0.121 -2.284
C 0.102 -0.186 0.169
C 0.424 -1.130 1.141
C -0.495 -1.517 2.111
C -1.759 -0.948 2.105
Cl -2.916 -1.419 3.305
C -2.112 -0.004 1.149
C -1.180 0.369 0.190
H 2.213 1.983 -1.499
H 0.567 2.322 -0.969
H 1.814 1.961 0.224
H 2.024 -0.344 -0.682
H -0.276 0.436 -2.530
H 0.406 -1.183 -2.374
H 1.389 0.136 -3.022
H 1.411 -1.574 1.144
H -0.238 -2.249 2.861
H -3.102 0.428 1.160
H -1.462 1.104 -0.552

**CC(=O)[C@H]1[C@H](CCO)C[C@H](B(O)O)[C@@H]1CCl, C10H18BClO4**

Frequencies (harmonic, cm-1): 28, 40, 48, 72, 86, 88, 99, 110, 146, 169, 182, 201, 227, 253, 262, 287, 317, 367, 414, 435, 445, 461, 510, 525, 541, 554, 585, 596, 613, 678, 721, 780, 839, 848, 896, 914, 925, 956, 972, 1008, 1014, 1031, 1035, 1041, 1057, 1086, 1100, 1125, 1136, 1153, 1170, 1195, 1212, 1230, 1248, 1256, 1272, 1290, 1299, 1309, 1323, 1337, 1338, 1366, 1373, 1379, 1394, 1397, 1417, 1421, 1460, 1472, 1476, 1486, 1486, 1506, 1527, 1754, 2992, 2997, 3007, 3019, 3022, 3024, 3040, 3045, 3055, 3072, 3094, 3108, 3115, 3161, 3168, 3849, 3855, 3880
Zero-point energy: 178.5 kcal/mol
Entropy at 298.15 K (vibrations below 60 cm^-1 counted as 60): 570.1 J/(mol K)
Rotational constants (GHz): 0.516, 0.368, 0.267

34
CC(=O)[C@H]1[C@H](CCO)C[C@H](B(O)O)[C@@H]1CCl C10H18BClO4
C -1.470 2.593 1.118
C -2.005 1.197 0.914
O -3.141 0.909 1.234
C -1.075 0.149 0.353
C -0.072 0.592 -0.716
C -0.732 0.802 -2.073
C 0.149 1.455 -3.115
O 1.226 0.578 -3.428
C 0.976 -0.518 -0.634
C 1.174 -0.727 0.871
B 1.932 -2.047 1.293
O 2.023 -2.354 2.620
O 2.591 -2.854 0.410
C -0.229 -0.473 1.497
C -0.926 -1.672 2.111
Cl -0.977 -3.061 0.975
H -1.362 3.085 0.150
H -2.162 3.159 1.733
H -0.482 2.574 1.579
H -1.706 -0.637 -0.071
H 0.404 1.528 -0.401
H -1.615 1.436 -1.951
H -1.085 -0.159 -2.455
H -0.442 1.663 -4.011
H 0.532 2.407 -2.733
H 1.723 0.958 -4.153
H 0.562 -1.420 -1.098
H 1.895 -0.263 -1.159
H 1.818 0.088 1.224
H 2.521 -3.163 2.759
H 2.450 -2.601 -0.503
H -0.133 0.245 2.317
H -1.959 -1.436 2.354
H -0.401 -2.031 2.990

**CC(=O)[C@H]1[C@@H](CCO)C[C@H](B(O)O)[C@H]1CCl, C10H18BClO4**

Frequencies (harmonic, cm-1): 32, 48, 53, 71, 87, 97, 117, 122, 138, 153, 171, 181, 215, 237, 248, 277, 288, 354, 371, 400, 442, 473, 511, 517, 537, 571, 597, 641, 675, 692, 764, 773, 844, 862, 877, 897, 941, 953, 981, 990, 1013, 1017, 1036, 1043, 1052, 1079, 1097, 1105, 1130, 1156, 1171, 1190, 1204, 1213, 1235, 1258, 1261, 1280, 1302, 1308, 1314, 1336, 1352, 1367, 1381, 1383, 1405, 1410, 1427, 1434, 1458, 1473, 1483, 1484, 1491, 1494, 1526, 1757, 3003, 3009, 3030, 3033, 3042, 3048, 3050, 3052, 3074, 3089, 3091, 3107, 3117, 3138, 3160, 3855, 3857, 3893
Zero-point energy: 178.7 kcal/mol
Entropy at 298.15 K (vibrations below 60 cm^-1 counted as 60): 571.8 J/(mol K)
Rotational constants (GHz): 0.709, 0.313, 0.256

34
CC(=O)[C@H]1[C@@H](CCO)C[C@H](B(O)O)[C@H]1CCl C10H18BClO4
C -1.967 -2.105 -1.084
C -1.223 -0.802 -0.977
O -1.506 0.152 -1.675
C -0.118 -0.730 0.061
C 1.128 0.034 -0.419
C 1.665 -0.292 -1.807
C 2.264 -1.672 -1.952
O 1.227 -2.643 -1.815
C 0.760 1.521 -0.266
C -0.362 1.594 0.808
B 0.022 2.584 1.971
O 1.046 2.228 2.800
O -0.538 3.817 2.156
C -0.551 0.136 1.271
C -1.945 -0.172 1.769
Cl -2.361 0.843 3.186
H -2.805 -2.004 -1.767
H -2.315 -2.426 -0.101
H -1.271 -2.862 -1.446
H 0.128 -1.743 0.375
H 1.912 -0.197 0.311
H 2.451 0.431 -2.041
H 0.880 -0.156 -2.553
H 3.031 -1.831 -1.187
H 2.736 -1.766 -2.933
H 1.598 -3.507 -2.002
H 0.388 1.908 -1.213
H 1.645 2.097 0.009
H -1.285 1.910 0.313
H 1.223 2.907 3.454
H -1.273 3.982 1.565
H 0.157 -0.076 2.076
H -2.698 0.044 1.014
H -2.043 -1.204 2.097